**Isomers, computed (isolated molecules, 298.15 K)**

C8H16N2O (±0.2 kcal/mol):

{"isomer": "C1CN[C@H]2NCCC[C@@H]2OC1", "enthalpy_above_the_lowest_of_these_kcal_per_mol": 0.0}
{"isomer": "C1CN[C@H]2NCCC[C@H]2OC1", "enthalpy_above_the_lowest_of_these_kcal_per_mol": 3.2}

C10H14F2N6OS (±0.3 kcal/mol):

{"isomer": "FC(F)(/N=N/[C@]12CCCC[C@H]1SCOC2)n1ncnn1", "enthalpy_above_the_lowest_of_these_kcal_per_mol": 0.7}
{"isomer": "FC(F)(/N=N/[C@]12CCCC[C@@H]1SCOC2)n1ncnn1", "enthalpy_above_the_lowest_of_these_kcal_per_mol": 0.0}

C7H12O2 (±0.4 kcal/mol):

{"isomer": "CC(C)(C)[C@H]1O[C@@H]1C=O", "enthalpy_above_the_lowest_of_these_kcal_per_mol": 5.4}
{"isomer": "OCC[C@H]1O[C@@H]1C1CC1", "enthalpy_above_the_lowest_of_these_kcal_per_mol": 25.6}
{"isomer": "CC(=O)[C@H]1O[C@@H]1C(C)C", "enthalpy_above_the_lowest_of_these_kcal_per_mol": 0.0}
{"isomer": "C=CC[C@H]1O[C@@H]1COC", "enthalpy_above_the_lowest_of_these_kcal_per_mol": 32.0}
{"isomer": "C=C(C)[C@H]1O[C@@H]1CCO", "enthalpy_above_the_lowest_of_these_kcal_per_mol": 16.8}

C10H7N3 (±0.6 kcal/mol):

{"isomer": "c1ccc2cc3n[nH]nc3cc2c1", "enthalpy_above_the_lowest_of_these_kcal_per_mol": 17.6}
{"isomer": "N#Cc1cc(-c2ccccc2)[nH]n1", "enthalpy_above_the_lowest_of_these_kcal_per_mol": 14.9}
{"isomer": "N#Cc1nc(-c2ccccc2)c[nH]1", "enthalpy_above_the_lowest_of_these_kcal_per_mol": 4.6}
{"isomer": "c1ccc2c(c1)cnc1[nH]ncc12", "enthalpy_above_the_lowest_of_these_kcal_per_mol": 0.0}
{"isomer": "N#Cc1ccc(-c2ccn[nH]2)cc1", "enthalpy_above_the_lowest_of_these_kcal_per_mol": 14.1}
{"isomer": "C=Cc1ccc2nc(C#N)[nH]c2c1", "enthalpy_above_the_lowest_of_these_kcal_per_mol": 12.6}

C8H7NO2 (±0.5 kcal/mol):

{"isomer": "CC(=O)c1cccnc1C=O", "enthalpy_above_the_lowest_of_these_kcal_per_mol": 2.0}
{"isomer": "CC(=O)c1ncccc1C=O", "enthalpy_above_the_lowest_of_these_kcal_per_mol": 0.0}
{"isomer": "C#C[C@@H]1C=C[C@@H]([N+](=O)[O-])C=C1", "enthalpy_above_the_lowest_of_these_kcal_per_mol": 114.1}

C8H11FO2 (±0.5 kcal/mol):

{"isomer": "O=C1OC[C@H](C2CC2)[C@H]1CF", "enthalpy_above_the_lowest_of_these_kcal_per_mol": 8.4}
{"isomer": "O=C1OC[C@H](F)[C@H]1C1CCC1", "enthalpy_above_the_lowest_of_these_kcal_per_mol": 6.1}
{"isomer": "O=C1OC[C@H](CF)[C@H]1C1CC1", "enthalpy_above_the_lowest_of_these_kcal_per_mol": 9.0}
{"isomer": "O=C1OC[C@H](C2CCC2)[C@H]1F", "enthalpy_above_the_lowest_of_these_kcal_per_mol": 10.8}
{"isomer": "C=C(C)[C@H]1C(=O)OC[C@@H]1CF", "enthalpy_above_the_lowest_of_these_kcal_per_mol": 0.0}